One bond to hydrogen stretched or pressed, computed positions (Å) and forces (eV/Å, ±0.009). Atoms in the order of the SMILES, hydrogens last

molecule	bond	relaxed length (Å)	length (Å)	force on H, away from its neighbour (eV/Å)	energy above the relaxed shape (eV)
O=C/C=C\CC(=O)O	O8–H14	0.965	1.062	-3.467	0.187
CC(=O)O/C=C(\c1ccco1)C1CC1	C14–H26	1.079	1.403	-4.727	1.037
CSc1cc(CO)no1	C1–H10	1.087	1.001	3.748	0.148
COCC[C@@H](F)c1ccc(OC)cc1	C5–H22	1.088	1.306	-3.922	0.525
C[S@@](=O)C#CCC=O	C1–H11	1.087	0.957	6.463	0.370
N#CCC[C@@H](C#N)c1ccncc1	C4–H17	1.089	0.959	6.403	0.368

**O=C/C=C\CC(=O)O**

atom	x (Å)	y (Å)	z (Å)	Fx (eV/Å)	Fy (eV/Å)	Fz (eV/Å)
O1	2.376	-0.845	0.313	-0.008	0.013	0.034
C2	2.061	-0.395	1.397	0.015	-0.014	-0.024
C3	0.762	0.225	1.697	0.023	-0.021	0.000
C4	-0.236	0.351	0.811	-0.035	0.012	-0.010
C5	-0.197	-0.103	-0.611	0.037	0.000	-0.015
C6	-1.486	0.175	-1.335	-0.157	-0.021	-0.203
O7	-2.464	0.701	-0.873	-0.048	0.057	0.094
O8	-1.423	-0.249	-2.611	-2.842	0.686	-1.448
H9	2.772	-0.438	2.239	-0.003	0.003	-0.008
H10	0.625	0.590	2.706	-0.005	0.006	0.009
H11	-1.159	0.820	1.127	0.006	-0.004	-0.008
H12	0.025	-1.168	-0.688	-0.001	-0.003	0.010
H13	0.618	0.373	-1.159	0.004	-0.001	0.002
H14	-2.360	-0.015	-3.053	3.013	-0.712	1.566

**CC(=O)O/C=C(\c1ccco1)C1CC1**

atom	x (Å)	y (Å)	z (Å)	Fx (eV/Å)	Fy (eV/Å)	Fz (eV/Å)
C1	2.848	0.236	2.936	-0.028	0.017	-0.010
C2	2.570	0.695	1.538	0.038	0.024	0.018
O3	3.241	1.455	0.896	-0.024	-0.025	0.007
O4	1.427	0.115	1.072	-0.002	-0.004	-0.012
C5	1.060	0.418	-0.221	-0.004	0.020	-0.001
C6	-0.092	-0.037	-0.728	-0.071	-0.013	0.019
C7	-1.017	-0.876	0.017	0.017	-0.003	0.019
C8	-1.056	-1.386	1.285	-0.040	-0.020	-0.018
C9	-2.260	-2.148	1.379	0.029	0.013	-0.007
C10	-2.863	-2.050	0.169	0.032	0.026	0.003
O11	-2.127	-1.281	-0.671	-0.013	-0.013	-0.003
C12	-0.472	0.308	-2.125	-0.136	-0.053	-0.089
C13	0.017	1.567	-2.781	-0.148	0.004	-0.185
C14	-1.426	1.445	-2.374	-2.681	-0.600	-3.059
H15	3.691	0.789	3.334	0.003	-0.004	0.001
H16	1.967	0.384	3.557	0.016	-0.003	-0.011
H17	3.074	-0.829	2.925	-0.001	-0.007	0.001
H18	1.760	1.025	-0.769	0.009	0.011	-0.003
H19	-0.316	-1.235	2.046	0.015	0.005	0.018
H20	-2.624	-2.693	2.231	-0.006	-0.005	0.000
H21	-3.775	-2.446	-0.236	-0.023	-0.008	-0.008
H22	-0.601	-0.546	-2.776	0.022	-0.004	-0.004
H23	0.637	2.239	-2.210	-0.009	0.055	0.019
H24	0.254	1.517	-3.833	0.018	-0.015	0.028
H25	-1.743	2.012	-1.512	-0.240	0.012	-0.128
H26	-2.396	1.280	-3.374	3.226	0.590	3.405

**CSc1cc(CO)no1**

atom	x (Å)	y (Å)	z (Å)	Fx (eV/Å)	Fy (eV/Å)	Fz (eV/Å)
C1	1.471	2.729	0.232	-1.202	-3.342	0.124
S2	-0.257	2.823	-0.259	-0.025	-0.059	0.005
C3	-0.637	1.134	-0.159	0.018	0.022	-0.004
C4	0.070	0.018	0.164	-0.035	0.000	-0.018
C5	-0.890	-1.022	0.021	0.026	0.008	0.020
C6	-0.699	-2.490	0.225	-0.009	-0.020	0.005
O7	0.329	-3.010	-0.602	0.001	0.006	0.002
N8	-2.057	-0.572	-0.358	-0.017	-0.002	-0.005
O9	-1.905	0.816	-0.471	-0.009	-0.002	-0.004
H10	1.818	3.667	0.197	1.294	3.515	-0.129
H11	2.034	2.111	-0.463	-0.035	-0.057	0.015
H12	1.563	2.347	1.245	-0.026	-0.071	-0.009
H13	1.101	-0.069	0.446	0.014	-0.003	0.007
H14	-0.382	-2.686	1.247	-0.002	0.005	-0.016
H15	-1.652	-2.993	0.056	0.009	0.004	0.003
H16	0.062	-2.889	-1.516	0.000	-0.003	0.003

**COCC[C@@H](F)c1ccc(OC)cc1**

atom	x (Å)	y (Å)	z (Å)	Fx (eV/Å)	Fy (eV/Å)	Fz (eV/Å)
C1	0.504	2.653	-2.497	-0.028	0.012	-0.006
O2	0.922	2.629	-1.153	-0.039	0.019	-0.014
C3	-0.182	2.576	-0.271	0.054	-0.035	-0.021
C4	0.341	2.504	1.146	0.204	0.019	-0.097
C5	1.252	1.309	1.369	2.880	0.343	-1.688
F6	1.663	1.352	2.705	-0.015	-0.006	-0.267
C7	0.585	-0.005	1.094	0.199	0.016	-0.121
C8	-0.351	-0.532	1.989	0.018	0.034	0.007
C9	-1.004	-1.718	1.711	-0.001	-0.001	0.007
C10	-0.737	-2.402	0.521	-0.020	-0.014	0.021
O11	-1.428	-3.559	0.341	0.002	0.007	0.011
C12	-1.156	-4.289	-0.839	-0.027	0.002	-0.009
C13	0.189	-1.889	-0.380	0.024	0.019	-0.035
C14	0.846	-0.695	-0.080	-0.051	-0.040	-0.003
H15	-0.066	1.753	-2.748	0.000	0.003	0.005
H16	1.396	2.697	-3.115	0.010	0.001	-0.003
H17	-0.119	3.530	-2.701	0.002	-0.008	-0.003
H18	-0.808	3.465	-0.400	-0.011	0.017	0.003
H19	-0.795	1.695	-0.498	-0.001	0.003	-0.003
H20	0.896	3.412	1.383	-0.005	0.001	0.006
H21	-0.503	2.433	1.835	0.011	-0.039	0.008
H22	2.326	1.424	0.635	-3.244	-0.353	2.176
H23	-0.553	-0.013	2.916	-0.003	-0.002	0.009
H24	-1.720	-2.141	2.401	0.003	0.002	-0.007
H25	-0.108	-4.586	-0.885	0.018	-0.002	-0.007
H26	-1.409	-3.709	-1.729	0.009	-0.008	0.006
H27	-1.782	-5.173	-0.793	-0.001	0.003	-0.004
H28	0.416	-2.402	-1.302	-0.003	0.008	0.019
H29	1.568	-0.296	-0.780	0.017	0.005	0.010

**C[S@@](=O)C#CCC=O**

atom	x (Å)	y (Å)	z (Å)	Fx (eV/Å)	Fy (eV/Å)	Fz (eV/Å)
C1	0.943	2.643	0.757	-3.790	-4.889	-0.252
S2	1.908	1.319	0.015	-0.050	-0.077	-0.007
O3	2.947	0.944	0.988	0.002	0.012	0.006
C4	0.630	0.151	0.070	0.019	0.009	-0.018
C5	-0.183	-0.746	0.050	-0.015	-0.025	0.004
C6	-1.161	-1.823	-0.026	0.001	0.006	-0.019
C7	-1.444	-2.207	-1.469	-0.028	-0.020	0.002
O8	-2.554	-2.400	-1.890	0.029	0.009	0.013
H9	0.637	2.332	1.753	-0.055	-0.075	-0.037
H10	0.084	2.853	0.124	-0.046	-0.079	0.011
H11	1.525	3.401	0.802	3.932	5.121	0.296
H12	-2.098	-1.555	0.458	0.000	0.002	-0.001
H13	-0.756	-2.705	0.476	0.000	-0.002	0.005
H14	-0.555	-2.312	-2.112	0.001	0.008	-0.003

**N#CCC[C@@H](C#N)c1ccncc1**

atom	x (Å)	y (Å)	z (Å)	Fx (eV/Å)	Fy (eV/Å)	Fz (eV/Å)
N1	2.757	2.288	0.485	-0.017	-0.004	0.004
C2	1.603	2.279	0.413	0.029	0.006	0.003
C3	0.144	2.196	0.345	-0.049	-0.027	-0.089
C4	-0.416	1.226	1.386	-1.141	-2.137	-5.644
C5	0.185	-0.189	1.271	-0.008	-0.015	-0.084
C6	-0.421	-1.039	2.300	-0.027	-0.029	0.027
N7	-0.941	-1.685	3.106	0.020	0.023	-0.017
C8	-0.014	-0.778	-0.108	0.005	-0.027	0.006
C9	1.022	-0.769	-1.034	-0.008	-0.013	-0.004
C10	0.782	-1.264	-2.312	0.006	0.009	-0.020
N11	-0.393	-1.752	-2.711	0.017	0.002	0.001
C12	-1.379	-1.762	-1.809	0.022	0.010	0.015
C13	-1.243	-1.292	-0.509	-0.009	0.003	0.005
H14	-0.272	3.190	0.505	0.009	-0.010	-0.002
H15	-0.129	1.880	-0.661	0.018	0.022	0.009
H16	-1.497	1.165	1.256	0.006	-0.034	-0.095
H17	-0.247	1.560	2.269	1.153	2.229	5.891
H18	1.256	-0.132	1.477	-0.001	0.003	0.000
H19	2.000	-0.385	-0.773	0.005	0.001	-0.003
H20	1.575	-1.268	-3.049	-0.016	-0.003	0.008
H21	-2.324	-2.170	-2.142	-0.020	-0.007	-0.007
H22	-2.077	-1.346	0.178	0.007	-0.001	-0.004